Heats of reaction, calculated (gas phase, 298.15 K, machine-learned potential, ±0.7 kcal/mol):

reaction: type | heat of reaction (kcal/mol) | Gibbs energy of reaction (kcal/mol)
C#CC=C=CC + C=CC=C → C#CC=C1CC=CCC1C: Diels-Alder reaction with 1,3-butadiene | -54.3 | -38.9
C#CC=C=CCS(C)=O + C=CC=C → C#CC1CC=CCC1=CCS(C)=O: Diels-Alder reaction with 1,3-butadiene | -51.5 | -35.9